Tautomeric equilibria, computed (isolated molecules, 298.15 K, machine-learned potential, ±0.5 kcal/mol)

tautomer A: tautomer B, ΔH (A to B) (kcal/mol), ΔG (A to B) (kcal/mol)
- C=C(O)NC1NC1c1cccs1: CC(=O)NC1NC1c1cccs1, -25.7, -26.4
- CC(O)=NC1NC1c1cccs1: CC(=O)NC1NC1c1cccs1, -8.6, -9.7
- C=C(O)OC1NC1F: CC(=O)OC1NC1F, -24.8, -25.6
- CC(C)(C)C1NC1=[N+]([O-])O: CC(C)(C)C1NC1[N+](=O)[O-], -31.4, -30.6